**Tautomeric equilibria (computed, gas phase, 298.15 K, ±1.7 kJ/mol)**

tautomer A	tautomer B	ΔH (A to B) (kJ/mol)	ΔG (A to B) (kJ/mol)
CC=C1NC(CN)=CO1	CCc1nc(CN)co1	-101	-100
CC=C1NC(CO)=CO1	CCc1nc(CO)co1	-107	-106
CC=C1NC(Cc2ccccc2)=CO1	CCc1nc(Cc2ccccc2)co1	-103	-102
CC=C1NC(Cl)=CO1	CCc1nc(Cl)co1	-110	-108
CC=C1NC(F)=CO1	CCc1nc(F)co1	-119	-117
CC=C1N=C(N)CO1	CCc1nc(N)co1	-35	-35
CC=C1NC(=N)CO1	CCc1nc(N)co1	-56	-54
CC=C1NC(N)=CO1	CCc1nc(N)co1	-110	-109
CCC1=NC(=N)CO1	CCc1nc(N)co1	-8	-9
CC=C1NC(OC(C)=O)=CO1	CCc1nc(OC(C)=O)co1	-117	-116
C=C(O)Oc1coc(CC)n1	CCc1nc(OC(C)=O)co1	-108	-111
C=C(O)OC1=COC(=CC)N1	CCc1nc(OC(C)=O)co1	-232	-231
CC=C1NC(S(C)(=O)=O)=CO1	CCc1nc(S(C)(=O)=O)co1	-101	-100